## Proton affinities (calculated, isolated molecules, 298.15 K, from a machine-learned potential, ±1.9 kJ/mol)

### CC#CC(C)CO

ion formed,atom,proton affinity (kJ/mol)
CC#CC(C)C[OH2+],O,812

### CC#CC(CO)CO

ion formed,atom,proton affinity (kJ/mol)
CC#CC(CO)C[OH2+],O,861

### CC#CCC(CO)SC

ion formed,atom,proton affinity (kJ/mol)
CC#CCC(CO)[SH+]C,S,877
CC#CCC(C[OH2+])SC,O,849

### CC(=O)C(C)CO

ion formed,atom,proton affinity (kJ/mol)
CC(=[OH+])C(C)CO,O,870

### CC(=O)CC(C)CO

ion formed,atom,proton affinity (kJ/mol)
CC(=[OH+])CC(C)CO,O,899

### CC(=O)CC(O)CO

ion formed,atom,proton affinity (kJ/mol)
CC(=[OH+])CC(O)CO,O,878

### CC(=O)NCC(C)CO

ion formed,atom,proton affinity (kJ/mol)
CC(=[OH+])NCC(C)CO,O,929

### CC(=O)NCC(N)CO

ion formed,atom,proton affinity (kJ/mol)
CC(=O)NCC([NH3+])CO,N,979